Computed bonds broken and formed (gas phase, 298.15 K, bond dissociation enthalpies in kJ/mol, ±3 kJ/mol)

OCc1ccc2c(C(F)(F)F)c[nH]c2c1 + OO (hydrogen peroxide) → O (water) + OC(O)c1ccc2c(C(F)(F)F)c[nH]c2c1
Broken: H-C in OCc1ccc2c(C(F)(F)F)c[nH]c2c1 345.4, O-O in OO (hydrogen peroxide) 209.5
Formed: H-O in O (water) 496.4, C-O in OC(O)c1ccc2c(C(F)(F)F)c[nH]c2c1 364.2
ΔH = 554.9 - 860.6 = -305.7 kJ/mol